# Interaction energies (calculated, gas phase, molecules kept rigid in the shapes that they have in contact, zero with the same shapes far apart, ±0.1 kcal/mol)

## trimethylamine (CN(C)C) and indole (c1ccc2[nH]ccc2c1), N···H

| distance (Å) | interaction energy (kcal/mol) |
| --- | --- |
| 1.54 | -3.6 |
| 1.74 | -8.2 |
| 1.94 | -9.2 |
| 2.14 | -8.6 |
| 2.34 | -7.5 |
| 2.64 | -5.8 |
| 2.94 | -4.3 |
| 3.44 | -2.6 |
| 3.94 | -1.6 |
| 4.94 | -0.7 |
| 5.94 | -0.4 |
| 7.94 | -0.1 |

## pyrrole (c1cc[nH]c1) and hydrogen peroxide (OO), C···H

| distance (Å) | interaction energy (kcal/mol) |
| --- | --- |
| 1.96 | -3.2 |
| 2.16 | -5.5 |
| 2.36 | -6.1 |
| 2.56 | -5.8 |
| 2.76 | -5.1 |
| 3.06 | -4.0 |
| 3.36 | -3.1 |
| 3.86 | -2.0 |
| 4.36 | -1.3 |
| 5.36 | -0.6 |
| 6.36 | -0.3 |
| 8.36 | -0.1 |

## methane (C) and acetic acid (CC(=O)O), C···H

| distance (Å) | interaction energy (kcal/mol) |
| --- | --- |
| 2.14 | -0.3 |
| 2.34 | -1.3 |
| 2.54 | -1.5 |
| 2.74 | -1.4 |
| 2.94 | -1.2 |
| 3.24 | -0.9 |
| 3.54 | -0.6 |
| 4.04 | -0.3 |
| 4.54 | -0.2 |
| 5.54 | -0.1 |
| 6.54 | 0.0 |
| 8.54 | 0.0 |

## NC(=O)C1CC1 and methylamine (CN), H···N

| distance (Å) | interaction energy (kcal/mol) |
| --- | --- |
| 1.66 | -3.6 |
| 1.86 | -6.9 |
| 2.06 | -7.6 |
| 2.26 | -7.2 |
| 2.46 | -6.3 |
| 2.76 | -5.0 |
| 3.06 | -3.8 |
| 3.56 | -2.4 |
| 4.06 | -1.6 |
| 5.06 | -0.8 |
| 6.06 | -0.4 |
| 8.06 | -0.2 |

## N[C@@H](O)CS and dimethyl sulfide (CSC), H···S

| distance (Å) | interaction energy (kcal/mol) |
| --- | --- |
| 1.96 | -3.0 |
| 2.16 | -6.5 |
| 2.36 | -7.3 |
| 2.56 | -6.8 |
| 2.76 | -6.0 |
| 3.06 | -4.5 |
| 3.36 | -3.3 |
| 3.86 | -1.9 |
| 4.36 | -1.1 |
| 5.36 | -0.4 |
| 6.36 | -0.2 |
| 8.36 | 0.0 |

## C[Si](C)(C)CF and chlorobenzene (Clc1ccccc1), C···Cl

| distance (Å) | interaction energy (kcal/mol) |
| --- | --- |
| 3.67 | -2.4 |
| 3.87 | -3.5 |
| 4.07 | -3.7 |
| 4.27 | -3.6 |
| 4.47 | -3.2 |
| 4.77 | -2.6 |
| 5.07 | -2.0 |
| 5.57 | -1.2 |
| 6.07 | -0.7 |
| 7.07 | -0.3 |
| 8.07 | -0.1 |
| 10.07 | 0.0 |